**Reaction enthalpies from bond strengths, computed (isolated molecules, 298.15 K, bond dissociation enthalpies in kJ/mol, ±2 kJ/mol)**

C#CCCCNC(C)=O + O -> C#CCO + CCNC(C)=O
Broken: C-C in C#CCCCNC(C)=O 335.5, O-H in O 496.4
Formed: C-O in C#CCO 337.1, C-H in CCNC(C)=O 427.4
ΔH = 831.9 - 764.5 = 67.4 kJ/mol

C=CCC(Br)N=O + [H][H] -> C=C + CC(Br)N=O
Broken: C-C in C=CCC(Br)N=O 412.3, H-H in [H][H] 435.4
Formed: C-H in C=C 462.1, C-H in CC(Br)N=O 418.3
ΔH = 847.7 - 880.4 = -32.7 kJ/mol

C=C(C)C1NC1[N+](=O)[O-] + O -> CO + C=CC1NC1[N+](=O)[O-]
Broken: C-C in C=C(C)C1NC1[N+](=O)[O-] 424.9, O-H in O 496.4
Formed: C-O in CO 384.1, C-H in C=CC1NC1[N+](=O)[O-] 459.0
ΔH = 921.3 - 843.1 = 78.2 kJ/mol

CC1CC(NO)CO1 + ClCl -> Cl + CC1CC(NO)C(Cl)O1
Broken: H-C in CC1CC(NO)CO1 394.0, Cl-Cl in ClCl 242.0
Formed: H-Cl in Cl 431.1, C-Cl in CC1CC(NO)C(Cl)O1 349.0
ΔH = 636.0 - 780.1 = -144.1 kJ/mol